Calculated torsional profiles (gas phase, the rest relaxed at each angle, atoms numbered as in the SMILES, hydrogens last, ±0.004 eV)

**CC[C@@H](C)N**

C1-C2-C3-C4 angle (degrees)	torsional energy (eV)
0	0.231
60	0.010
120	0.136
180	0.003
240	0.222
300	0.036

**CC(C)(C)/C=C/N**

C1-C2-C5-C6 angle (degrees)	torsional energy (eV)
0	0.000
60	0.088
120	0.000
180	0.088
240	0.000
300	0.088